Enthalpies of isomers, computed (gas phase, 298.15 K, ±1.4 kJ/mol)

C5H8FN

| isomer | enthalpy above the lowest of these (kJ/mol) |
| --- | --- |
| CCC[C@H](F)C#N | 0.0 |
| C=C(C)/C=N/CF | 48.0 |
| N=C(F)CC1CC1 | 48.7 |
| C=CC/C(F)=N/C | 51.8 |
| C=C(/C=C/F)CN | 85.9 |
| C=CC/N=C/CF | 104.2 |
| NCC1=C[C@H](F)C1 | 117.7 |
| C=CC[C@H]1N[C@H]1F | 132.1 |

C19H26N4O

| isomer | enthalpy above the lowest of these (kJ/mol) |
| --- | --- |
| CC(=O)N[C@H]1CCCC[C@@H](NCc2cc3ccncc3cn2)CC1 | 0.0 |
| CC(=O)N[C@H]1CCCC[C@H](NCc2cc3ccncc3cn2)CC1 | 3.8 |